**Computed acidities (gas phase, 298.15 K, ±0.5 kcal/mol)**

**CC(=O)OC1CC(=O)OC1=O**

ion formed: atom; deprotonation enthalpy (kcal/mol)
CC(=O)OC1[CH-]C(=O)OC1=O: C; 339.7
CC(=O)O[C-]1CC(=O)OC1=O: C; 344.4
[CH2-]C(=O)OC1CC(=O)OC1=O: C; 352.2

**CC(C)C1CC(=O)OC1=O**

CC(C)C1[CH-]C(=O)OC1=O: C; 348.6
CC(C)[C-]1CC(=O)OC1=O: C; 349.9

**CC1CC(=O)OC1=O**

CC1[CH-]C(=O)OC1=O: C; 349.8
C[C-]1CC(=O)OC1=O: C; 350.4

**CCC1CC(=O)OC1=O**

CCC1[CH-]C(=O)OC1=O: C; 349.4
CC[C-]1CC(=O)OC1=O: C; 350.0

**COC1CC(=O)OC1=O**

COC1[CH-]C(=O)OC1=O: C; 344.7
CO[C-]1CC(=O)OC1=O: C; 350.9

**COc1ccc(C2CC(=O)OC2=O)cc1**

COc1ccc([C-]2CC(=O)OC2=O)cc1: C; 334.8
COc1ccc(C2[CH-]C(=O)OC2=O)cc1: C; 345.9

**CP(C)C1CC(=O)OC1=O**

CP(C)[C-]1CC(=O)OC1=O: C; 340.5
CP(C)C1[CH-]C(=O)OC1=O: C; 347.2

**Cc1ccc(C2CC(=O)OC2=O)cc1**

Cc1ccc([C-]2CC(=O)OC2=O)cc1: C; 333.7
Cc1ccc(C2[CH-]C(=O)OC2=O)cc1: C; 345.9